**Bond strengths (calculated, gas phase, 298.15 K, from a machine-learned potential, ±1.9 kJ/mol)**

c1ccc(OC2CCN2)cc1:

bond: radicals formed | bond dissociation enthalpy (kJ/mol)
- C-H: [c]1ccc(OC2CCN2)cc1 + [H] (hydrogen atom) | 474
- C-H: [c]1ccccc1OC1CCN1 + [H] (hydrogen atom) | 469
- C-H: [c]1cccc(OC2CCN2)c1 + [H] (hydrogen atom) | 469
- C-H: [CH]1CNC1Oc1ccccc1 + [H] (hydrogen atom) | 431
- C-O: [c]1ccccc1 (phenyl radical) + [O]C1CCN1 | 416
- N-H: c1ccc(OC2CC[N]2)cc1 + [H] (hydrogen atom) | 404
- C-H: [CH]1CC(Oc2ccccc2)N1 + [H] (hydrogen atom) | 398
- C-H: c1ccc(O[C]2CCN2)cc1 + [H] (hydrogen atom) | 394
- C-O: [O]c1ccccc1 (phenoxy radical) + [CH]1CCN1 | 291

c1csc(C2CCN2)c1:

- C-H: [c]1ccc(C2CCN2)s1 + [H] (hydrogen atom) | 491
- C-H: [c]1ccsc1C1CCN1 + [H] (hydrogen atom) | 482
- C-H: [c]1csc(C2CCN2)c1 + [H] (hydrogen atom) | 481
- C-C: [c]1cccs1 + [CH]1CCN1 | 444
- C-H: [CH]1CNC1c1cccs1 + [H] (hydrogen atom) | 429
- N-H: c1csc(C2CC[N]2)c1 + [H] (hydrogen atom) | 401
- C-H: [CH]1CC(c2cccs2)N1 + [H] (hydrogen atom) | 396
- C-H: c1csc([C]2CCN2)c1 + [H] (hydrogen atom) | 338

C1CC(C2CC2)O1:

- C-H: [CH]1CC1C1CCO1 + [H] (hydrogen atom) | 456
- C-H: C1CC([C]2CC2)O1 + [H] (hydrogen atom) | 448
- C-H: [CH]1COC1C1CC1 + [H] (hydrogen atom) | 428
- C-C: [CH]1CCO1 + [CH]1CC1 | 408
- C-H: [CH]1CC(C2CC2)O1 + [H] (hydrogen atom) | 399
- C-H: C1C[C](C2CC2)O1 + [H] (hydrogen atom) | 391

C1COC1:

- C-H: [CH]1COC1 + [H] (hydrogen atom) | 424
- C-H: [CH]1CCO1 + [H] (hydrogen atom) | 397

CC(=O)C1CCO1:

- C-H: CC(=O)C1[CH]CO1 + [H] (hydrogen atom) | 424
- C-H: CC(=O)C1C[CH]O1 + [H] (hydrogen atom) | 401
- C-H: [CH2]C(=O)C1CCO1 + [H] (hydrogen atom) | 399
- C-C: [CH3] (methyl radical) + O=[C]C1CCO1 | 358
- C-H: CC(=O)[C]1CCO1 + [H] (hydrogen atom) | 343
- C-C: C[C]=O (acetyl radical) + [CH]1CCO1 | 334

CC(=O)OC1CCO1:

- C-H: CC(=O)OC1[CH]CO1 + [H] (hydrogen atom) | 433
- C-H: [CH2]C(=O)OC1CCO1 + [H] (hydrogen atom) | 412
- C-H: CC(=O)O[C]1CCO1 + [H] (hydrogen atom) | 409
- C-H: CC(=O)OC1C[CH]O1 + [H] (hydrogen atom) | 407
- C-O: C[C]=O (acetyl radical) + [O]C1CCO1 | 396
- C-C: [CH3] (methyl radical) + O=[C]OC1CCO1 | 391
- C-O: CC([O])=O + [CH]1CCO1 | 383

CC(C)(C)C1CCO1:

- C-H: [CH2]C(C)(C)C1CCO1 + [H] (hydrogen atom) | 427
- C-H: CC(C)(C)C1[CH]CO1 + [H] (hydrogen atom) | 423
- C-H: CC(C)(C)C1C[CH]O1 + [H] (hydrogen atom) | 398
- C-H: CC(C)(C)[C]1CCO1 + [H] (hydrogen atom) | 396
- C-C: [CH3] (methyl radical) + C[C](C)C1CCO1 | 366
- C-C: C[C](C)C (tert-butyl radical) + [CH]1CCO1 | 360

CC1CCO1:

- C-H: CC1[CH]CO1 + [H] (hydrogen atom) | 427
- C-H: [CH2]C1CCO1 + [H] (hydrogen atom) | 426
- C-H: CC1C[CH]O1 + [H] (hydrogen atom) | 398
- C-H: C[C]1CCO1 + [H] (hydrogen atom) | 394
- C-C: [CH3] (methyl radical) + [CH]1CCO1 | 371